Enthalpies of homolysis (computed, gas phase, 298.15 K, some bonds left out, machine-learned potential, ±0.5 kcal/mol):

**CSCC(C)SC**

bond	radicals formed	enthalpy of homolysis (kcal/mol)
C-H	[CH2]C(CSC)SC + hydrogen atom ([H])	101.8
C-H	[CH2]SCC(C)SC + hydrogen atom ([H])	93.2
C-H	[CH2]SC(C)CSC + hydrogen atom ([H])	93.2
C-H	CS[CH]C(C)SC + hydrogen atom ([H])	91.8
C-H	CSC[C](C)SC + hydrogen atom ([H])	90.7
C-C	CS[CH]CSC + methyl radical ([CH3])	81.4
C-C	[CH2]SC + C[CH]SC	74.8
C-S	CSCC(C)[S] + methyl radical ([CH3])	73.7
C-S	methyl radical ([CH3]) + CSC(C)C[S]	73.2
C-S	C[S] + [CH2]C(C)SC	72.2
C-S	C[CH]CSC + C[S]	70.7

**O=C(COC(F)(F)F)c1ccco1**

bond	radicals formed	enthalpy of homolysis (kcal/mol)
C-F	O=C(CO[C](F)F)c1ccco1 + fluorine atom ([F])	128.1
C-H	O=C(COC(F)(F)F)c1[c]cco1 + hydrogen atom ([H])	121.4
C-H	O=C(COC(F)(F)F)c1c[c]co1 + hydrogen atom ([H])	120.5
C-H	O=C(COC(F)(F)F)c1cc[c]o1 + hydrogen atom ([H])	120.0
C-C	O=[C]COC(F)(F)F + [c]1ccco1	107.1
C-O	[O]CC(=O)c1ccco1 + F[C](F)F	103.1
C-H	O=C([CH]OC(F)(F)F)c1ccco1 + hydrogen atom ([H])	89.7
C-O	[CH2]C(=O)c1ccco1 + [O]C(F)(F)F	87.9
C-C	O=[C]c1ccco1 + [CH2]OC(F)(F)F	82.1

**O=CCNC(=O)C[N+](=O)[O-]**

bond	radicals formed	enthalpy of homolysis (kcal/mol)
N-H	O=CC[N]C(=O)C[N+](=O)[O-] + hydrogen atom ([H])	109.9
C-N	[NH]CC=O + O=[C]C[N+](=O)[O-]	98.7
C-H	O=CCNC(=O)[CH][N+](=O)[O-] + hydrogen atom ([H])	96.5
C-N	[CH2]C=O + [NH]C(=O)C[N+](=O)[O-]	90.4
C-H	O=[C]CNC(=O)C[N+](=O)[O-] + hydrogen atom ([H])	89.4
C-C	O=[C]NCC=O + [CH2][N+](=O)[O-]	84.1
C-H	O=C[CH]NC(=O)C[N+](=O)[O-] + hydrogen atom ([H])	80.5
C-C	formyl radical ([CH]=O) + [CH2]NC(=O)C[N+](=O)[O-]	75.6
C-N	[CH2]C(=O)NCC=O + O=[N+][O-]	52.7

**O=CC1=CC(CC(=O)O)C1**

bond	radicals formed	enthalpy of homolysis (kcal/mol)
C-H	O=CC1=[C]C(CC(=O)O)C1 + hydrogen atom ([H])	112.0
O-H	[O]C(=O)CC1C=C(C=O)C1 + hydrogen atom ([H])	110.4
C-O	O=[C]CC1C=C(C=O)C1 + hydroxyl radical ([OH])	109.7
C-C	formyl radical ([CH]=O) + O=C(O)CC1C=[C]C1	98.5
C-H	O=CC1=CC([CH]C(=O)O)C1 + hydrogen atom ([H])	94.5
C-H	O=CC1=CC(CC(=O)O)[CH]1 + hydrogen atom ([H])	93.9
C-C	[CH2]C1C=C(C=O)C1 + O=[C]O	92.8
C-H	O=[C]C1=CC(CC(=O)O)C1 + hydrogen atom ([H])	90.3
C-H	O=CC1=C[C](CC(=O)O)C1 + hydrogen atom ([H])	85.6
C-C	O=CC1=C[CH]C1 + [CH2]C(=O)O	73.3

**Fc1ccc2nc(Cc3ccccc3)[nH]c2c1**

bond	radicals formed	enthalpy of homolysis (kcal/mol)
C-F	fluorine atom ([F]) + [c]1ccc2nc(Cc3ccccc3)[nH]c2c1	126.3
C-H	Fc1[c]c2[nH]c(Cc3ccccc3)nc2cc1 + hydrogen atom ([H])	116.0
C-H	Fc1[c]cc2nc(Cc3ccccc3)[nH]c2c1 + hydrogen atom ([H])	115.4
C-H	Fc1c[c]c2nc(Cc3ccccc3)[nH]c2c1 + hydrogen atom ([H])	114.7
C-H	Fc1ccc2nc(Cc3cc[c]cc3)[nH]c2c1 + hydrogen atom ([H])	113.1
C-H	Fc1ccc2nc(Cc3c[c]ccc3)[nH]c2c1 + hydrogen atom ([H])	112.8
C-H	Fc1ccc2nc(Cc3[c]cccc3)[nH]c2c1 + hydrogen atom ([H])	112.7
N-H	Fc1ccc2c(c1)[N]C(Cc1ccccc1)=N2 + hydrogen atom ([H])	98.2
C-C	Fc1ccc2n[c][nH]c2c1 + benzyl radical ([CH2]c1ccccc1)	98.1
C-C	[CH2]c1nc2ccc(F)cc2[nH]1 + phenyl radical ([c]1ccccc1)	92.0
C-H	Fc1ccc2nc([CH]c3ccccc3)[nH]c2c1 + hydrogen atom ([H])	83.0

**CC#CC(O)C=CC(=O)B(O)O**

bond	radicals formed	enthalpy of homolysis (kcal/mol)
B-O	CC#CC(O)C=CC(=O)[B]O + hydroxyl radical ([OH])	151.0
C-C	methyl radical ([CH3]) + [C]#CC(O)C=CC(=O)B(O)O	126.4
C-H	CC#CC(O)[C]=CC(=O)B(O)O + hydrogen atom ([H])	111.1
O-H	CC#CC(O)C=CC(=O)B([O])O + hydrogen atom ([H])	108.8
C-H	CC#CC(O)C=[C]C(=O)B(O)O + hydrogen atom ([H])	108.3
O-H	CC#CC([O])C=CC(=O)B(O)O + hydrogen atom ([H])	107.5
C-C	[C]#CC + O=C(C=C[CH]O)B(O)O	97.7
C-C	[CH]=CC(O)C#CC + O=[C]B(O)O	93.4
C-B	CC#CC(O)C=C[C]=O + O[B]O	92.9
C-H	[CH2]C#CC(O)C=CC(=O)B(O)O + hydrogen atom ([H])	91.5
C-C	CC#C[CH]O + [CH]=CC(=O)B(O)O	85.5
C-O	CC#C[CH]C=CC(=O)B(O)O + hydroxyl radical ([OH])	67.9
C-H	CC#C[C](O)C=CC(=O)B(O)O + hydrogen atom ([H])	67.8

**C=CC=CC(C=O)C(C)(C)C**

bond	radicals formed	enthalpy of homolysis (kcal/mol)
C-C	vinyl radical ([CH]=C) + [CH]=CC(C=O)C(C)(C)C	116.3
C-H	[CH]=CC=CC(C=O)C(C)(C)C + hydrogen atom ([H])	111.8
C-H	C=CC=[C]C(C=O)C(C)(C)C + hydrogen atom ([H])	108.8
C-H	C=C[C]=CC(C=O)C(C)(C)C + hydrogen atom ([H])	102.2
C-H	[CH2]C(C)(C)C(C=O)C=CC=C + hydrogen atom ([H])	101.7
C-H	C=[C]C=CC(C=O)C(C)(C)C + hydrogen atom ([H])	100.5
C-C	[CH]=CC=C + CC(C)(C)[CH]C=O	91.3
C-H	C=CC=CC([C]=O)C(C)(C)C + hydrogen atom ([H])	88.0
C-C	C=CC=CC(C=O)[C](C)C + methyl radical ([CH3])	86.5
C-H	C=CC=C[C](C=O)C(C)(C)C + hydrogen atom ([H])	76.4
C-C	C=CC=C[CH]C=O + tert-butyl radical (C[C](C)C)	61.6
C-C	C=CC=C[CH]C(C)(C)C + formyl radical ([CH]=O)	61.1

**OC(n1nccc1N=Cc1c(Cl)ncc2nsnc12)C(F)(F)F**

bond	radicals formed	enthalpy of homolysis (kcal/mol)
C-F	OC([C](F)F)n1nccc1N=Cc1c(Cl)ncc2nsnc12 + fluorine atom ([F])	127.2
C-H	OC(n1nc[c]c1N=Cc1c(Cl)ncc2nsnc12)C(F)(F)F + hydrogen atom ([H])	120.3
C-H	OC(n1n[c]cc1N=Cc1c(Cl)ncc2nsnc12)C(F)(F)F + hydrogen atom ([H])	117.2
O-H	[O]C(n1nccc1N=Cc1c(Cl)ncc2nsnc12)C(F)(F)F + hydrogen atom ([H])	114.0
C-C	[CH]=Nc1ccnn1C(O)C(F)(F)F + Clc1[c]c2nsnc2cn1	112.9
C-H	OC(n1nccc1N=Cc1c(Cl)n[c]c2nsnc12)C(F)(F)F + hydrogen atom ([H])	108.4
C-N	OC(n1[c]ccn1)C(F)(F)F + [N]=Cc1c(Cl)ncc2nsnc12	105.4
C-H	O[C](n1nccc1N=Cc1c(Cl)ncc2nsnc12)C(F)(F)F + hydrogen atom ([H])	100.8
C-H	OC(n1nccc1N=[C]c1c(Cl)ncc2nsnc12)C(F)(F)F + hydrogen atom ([H])	100.4
C-O	hydroxyl radical ([OH]) + FC(F)(F)[CH]n1nccc1N=Cc1c(Cl)ncc2nsnc12	99.7
C-N	O[CH]C(F)(F)F + Clc1ncc2nsnc2c1C=NC1=CC=N[N]1	92.3
C-Cl	OC(n1nccc1N=Cc1[c]ncc2nsnc12)C(F)(F)F + chlorine atom ([Cl])	92.2